Calculated heats of reaction (gas phase, 298.15 K, ±0.02 to 0.05 eV)

| reaction | ΔH (eV) | ΔG (eV) |
| --- | --- | --- |
| C1CC2NCNC2CN1 + ClCl -> ClC1NC2CCNCC2N1 + Cl | -1.691 | -1.670 |
| CS(=O)(=O)c1ccnc(-c2ccccc2)n1 + O[N+](=O)[O-] -> CS(=O)(=O)c1ccnc(-c2cccc([N+](=O)[O-])c2)n1 + O | -1.286 | -1.213 |
| CNC(=O)C(N)c1ccc(OC)cc1 + O -> CN + COc1ccc(C(N)C(=O)O)cc1 | 0.399 | 0.372 |
| CC(C)OC(=O)CBr + ClCl -> CC(CCl)OC(=O)CBr + Cl | -1.163 | -1.133 |
| c1cc2nc3c(cc2cn1)OCCC3 + ClCl -> ClC1CCc2nc3ccncc3cc2O1 + Cl | -1.409 | -1.371 |
| CC(=O)Nc1ccc2cccc(CO)c2c1 + O[N+](=O)[O-] -> CC(=O)Nc1cc([N+](=O)[O-])c2cccc(CO)c2c1 + O | -1.130 | -1.068 |
| ONc1ccnnn1 + ClCl -> ONc1nnncc1Cl + Cl | -1.138 | -1.110 |
| CC(C)c1nccc(C=O)n1 + [H][H] -> CC(C)c1nccc(CO)n1 | -0.838 | -0.467 |
| C=CCN=NC + Cl -> CN=NCC(C)Cl | -0.778 | -0.308 |
| CC1CCSC1CC1CSc2c(C(F)F)ncnc21 + O[N+](=O)[O-] -> CC1CCSC1CC1CSc2c(C(F)F)nc([N+](=O)[O-])nc21 + O | -1.067 | -0.997 |
| NCCc1cccc([N+](=O)[O-])c1 + O[N+](=O)[O-] -> NCCc1cccc([N+](=O)[O-])c1[N+](=O)[O-] + O | -0.843 | -0.770 |
| CCc1cccc2ccc(C3CC3)cc12 + C -> CC + Cc1cccc2ccc(C3CC3)cc12 | 0.091 | 0.049 |